# Bond dissociation enthalpies (calculated, gas phase, 298.15 K, ±3 kJ/mol)

## O=C(O)c1nc(O)co1

bond: radicals formed, bond dissociation enthalpy (kJ/mol)
C-H: O=C(O)c1nc(O)[c]o1 + [H], 517
C-O: O=C(O)c1n[c]co1 + [OH], 494
O-H: [O]C(=O)c1nc(O)co1 + [H], 465
C-O: O=[C]c1nc(O)co1 + [OH], 457
C-C: O=[C]O + Oc1co[c]n1, 452
O-H: [O]c1coc(C(=O)O)n1 + [H], 357

## c1ccc2nc(NCC34NCCCC3CCCO4)ncc2c1

C-H: [c]1cccc2cnc(NCC34NCCCC3CCCO4)nc12 + [H], 480
C-H: [c]1ccc2cnc(NCC34NCCCC3CCCO4)nc2c1 + [H], 470
C-N: [c]1ncc2ccccc2n1 + [NH]CC12NCCCC1CCCO2, 457
C-H: [c]1ccc2nc(NCC34NCCCC3CCCO4)ncc2c1 + [H], 456
C-H: [c]1cccc2nc(NCC34NCCCC3CCCO4)ncc12 + [H], 454
C-H: [c]1nc(NCC23NCCCC2CCCO3)nc2ccccc12 + [H], 421
C-H: [CH]1COC2(CNc3ncc4ccccc4n3)NCCCC2C1 + [H], 416
C-H: [CH]1CCOC2(CNc3ncc4ccccc4n3)NCCCC12 + [H], 413
C-H: [CH]1CCNC2(CNc3ncc4ccccc4n3)OCCCC12 + [H], 410
N-H: c1ccc2nc([N]CC34NCCCC3CCCO4)ncc2c1 + [H], 407
C-H: c1ccc2nc(NCC34NCCC[C]3CCCO4)ncc2c1 + [H], 407
N-H: c1ccc2nc(NCC34[N]CCCC3CCCO4)ncc2c1 + [H], 404
C-H: [CH]1CNC2(CNc3ncc4ccccc4n3)OCCCC2C1 + [H], 403
C-H: [CH]1CCC2CCCNC2(CNc2ncc3ccccc3n2)O1 + [H], 395
C-H: [CH](Nc1ncc2ccccc2n1)C12NCCCC1CCCO2 + [H], 372
C-H: [CH]1CCC2CCCOC2(CNc2ncc3ccccc3n2)N1 + [H], 370
C-N: [NH]c1ncc2ccccc2n1 + [CH2]C12NCCCC1CCCO2, 354
C-C: [CH2]Nc1ncc2ccccc2n1 + C1CN[C]2OCCCC2C1, 299